Bond lengths and angles of C[C@]1(OC2(CC(=O)[C@]3(S)SC[C@H]3C=O)CCC2)C[C@]1(Cl)CN (computed, gas phase, atoms numbered as in the SMILES, hydrogens last):

{"bond": "C1-C2", "length_angstrom": 1.508}
{"bond": "C2-O3", "length_angstrom": 1.399}
{"bond": "O3-C4", "length_angstrom": 1.426}
{"bond": "C4-C5", "length_angstrom": 1.533}
{"bond": "C5-C6", "length_angstrom": 1.517}
{"bond": "C6=O7", "length_angstrom": 1.210}
{"bond": "C6-C8", "length_angstrom": 1.537}
{"bond": "C8-S9", "length_angstrom": 1.799}
{"bond": "C8-S10", "length_angstrom": 1.859}
{"bond": "S10-C11", "length_angstrom": 1.825}
{"bond": "C11-C12", "length_angstrom": 1.546}
{"bond": "C12-C13", "length_angstrom": 1.506}
{"bond": "C13=O14", "length_angstrom": 1.207}
{"bond": "C4-C15", "length_angstrom": 1.545}
{"bond": "C15-C16", "length_angstrom": 1.546}
{"bond": "C16-C17", "length_angstrom": 1.546}
{"bond": "C2-C18", "length_angstrom": 1.504}
{"bond": "C18-C19", "length_angstrom": 1.502}
{"bond": "C19-Cl20", "length_angstrom": 1.762}
{"bond": "C19-C21", "length_angstrom": 1.513}
{"bond": "C21-N22", "length_angstrom": 1.452}
{"bond": "C19-C2", "length_angstrom": 1.519}
{"bond": "C17-C4", "length_angstrom": 1.548}
{"bond": "C12-C8", "length_angstrom": 1.557}

{"angle": "C1-C2-O3", "value_degrees": 116.5}
{"angle": "C1-C2-C18", "value_degrees": 118.4}
{"angle": "C1-C2-C19", "value_degrees": 120.3}
{"angle": "O3-C2-C18", "value_degrees": 111.9}
{"angle": "O3-C2-C19", "value_degrees": 117.5}
{"angle": "C18-C2-C19", "value_degrees": 59.6}
{"angle": "C2-O3-C4", "value_degrees": 120.5}
{"angle": "O3-C4-C5", "value_degrees": 105.3}
{"angle": "O3-C4-C15", "value_degrees": 121.2}
{"angle": "O3-C4-C17", "value_degrees": 118.0}
{"angle": "C5-C4-C15", "value_degrees": 113.9}
{"angle": "C5-C4-C17", "value_degrees": 108.8}
{"angle": "C15-C4-C17", "value_degrees": 89.0}
{"angle": "C4-C5-C6", "value_degrees": 115.0}